# Vibrations (calculated, gas phase, harmonic)

## O=C1CC[C@@H]([N+](=O)[O-])C[C@H]1c1ccccc1, C12H13NO3

Harmonic vibrations (cm^-1): 24, 36, 56, 65, 94, 170, 177, 203, 260, 274, 296, 354, 390, 410, 448, 501, 539, 563, 626, 644, 680, 709, 730, 752, 770, 783, 837, 855, 870, 917, 925, 946, 985, 994, 1006, 1010, 1021, 1052, 1064, 1088, 1095, 1121, 1142, 1172, 1175, 1203, 1228, 1244, 1274, 1286, 1317, 1323, 1334, 1350, 1360, 1381, 1387, 1397, 1414, 1480, 1490, 1498, 1514, 1536, 1612, 1635, 1656, 1784, 3010, 3036, 3057, 3058, 3097, 3110, 3120, 3129, 3168, 3182, 3190, 3200, 3210
Zero-point energy: 617 kJ/mol
Entropy at 298.15 K (vibrations below 60 cm^-1 counted as 60): 493.0 J/(mol K)
Rotational constants (GHz): 0.986, 0.304, 0.268

## O=C1CC[C@@H](c2ccccc2)C[C@H]1Br, C12H13BrO

Harmonic vibrations (cm^-1): 32, 54, 62, 107, 154, 178, 219, 251, 289, 298, 332, 410, 435, 489, 527, 549, 606, 628, 704, 710, 717, 773, 786, 823, 858, 885, 908, 928, 963, 988, 996, 1007, 1019, 1050, 1062, 1081, 1092, 1110, 1127, 1157, 1174, 1202, 1212, 1226, 1241, 1280, 1298, 1316, 1340, 1347, 1353, 1359, 1374, 1402, 1478, 1489, 1491, 1504, 1534, 1632, 1654, 1791, 3010, 3032, 3040, 3048, 3075, 3094, 3109, 3123, 3169, 3172, 3188, 3197, 3209
Zero-point energy: 583 kJ/mol
Entropy at 298.15 K (vibrations below 60 cm^-1 counted as 60): 472.5 J/(mol K)
Rotational constants (GHz): 1.057, 0.243, 0.217

## O=C1CC[C@@H](c2ccccc2)C[C@@H]1Cl, C12H13ClO

Harmonic vibrations (cm^-1): 30, 54, 84, 99, 146, 191, 233, 284, 290, 329, 410, 415, 472, 484, 524, 549, 618, 628, 711, 716, 724, 772, 775, 818, 858, 896, 905, 923, 969, 985, 988, 1006, 1019, 1036, 1051, 1078, 1102, 1121, 1151, 1173, 1185, 1202, 1229, 1248, 1269, 1275, 1294, 1310, 1340, 1347, 1361, 1365, 1382, 1408, 1476, 1477, 1490, 1501, 1534, 1633, 1654, 1779, 3025, 3032, 3047, 3053, 3094, 3097, 3128, 3133, 3170, 3171, 3188, 3196, 3209
Zero-point energy: 586 kJ/mol
Entropy at 298.15 K (vibrations below 60 cm^-1 counted as 60): 460.5 J/(mol K)
Rotational constants (GHz): 1.337, 0.329, 0.296

## O=C1CC[C@@H](c2ccccc2)C[C@H]1Cl, C12H13ClO

Harmonic vibrations (cm^-1): 33, 56, 71, 114, 158, 208, 244, 260, 297, 334, 343, 410, 437, 492, 536, 560, 609, 628, 707, 712, 737, 773, 813, 828, 858, 893, 910, 928, 975, 988, 997, 1007, 1019, 1050, 1064, 1085, 1093, 1115, 1128, 1163, 1174, 1202, 1218, 1241, 1249, 1281, 1302, 1318, 1343, 1347, 1357, 1359, 1375, 1402, 1479, 1489, 1492, 1504, 1534, 1633, 1654, 1794, 3011, 3031, 3041, 3048, 3064, 3094, 3108, 3124, 3170, 3173, 3188, 3197, 3210
Zero-point energy: 585 kJ/mol
Entropy at 298.15 K (vibrations below 60 cm^-1 counted as 60): 461.3 J/(mol K)
Rotational constants (GHz): 1.328, 0.305, 0.280

## O=C1CC[C@@H](c2ccccc2)C[C@@H]1O, C12H14O2

Harmonic vibrations (cm^-1): 31, 49, 88, 109, 155, 214, 256, 288, 293, 332, 366, 410, 428, 472, 494, 540, 591, 628, 643, 712, 724, 752, 772, 816, 858, 882, 897, 922, 956, 987, 988, 1005, 1011, 1019, 1046, 1054, 1094, 1112, 1117, 1155, 1172, 1191, 1201, 1214, 1232, 1277, 1288, 1301, 1322, 1346, 1355, 1364, 1366, 1383, 1406, 1410, 1472, 1477, 1490, 1501, 1534, 1632, 1654, 1774, 3030, 3035, 3049, 3052, 3062, 3090, 3096, 3125, 3170, 3171, 3186, 3195, 3207, 3836
Zero-point energy: 622 kJ/mol
Entropy at 298.15 K (vibrations below 60 cm^-1 counted as 60): 456.8 J/(mol K)
Rotational constants (GHz): 1.756, 0.360, 0.341

## O=C1CC[C@@H](c2ccccc2)C[C@H]1O, C12H14O2

Harmonic vibrations (cm^-1): 32, 61, 83, 126, 161, 240, 263, 294, 309, 370, 397, 410, 438, 456, 506, 547, 603, 622, 629, 710, 712, 756, 773, 827, 858, 883, 904, 928, 934, 987, 1000, 1006, 1019, 1050, 1060, 1092, 1093, 1122, 1123, 1143, 1173, 1188, 1201, 1222, 1249, 1271, 1277, 1303, 1315, 1336, 1349, 1360, 1371, 1382, 1402, 1447, 1478, 1489, 1492, 1505, 1534, 1632, 1654, 1771, 2978, 3008, 3034, 3039, 3044, 3093, 3103, 3122, 3169, 3172, 3187, 3196, 3208, 3714
Zero-point energy: 622 kJ/mol
Entropy at 298.15 K (vibrations below 60 cm^-1 counted as 60): 453.0 J/(mol K)
Rotational constants (GHz): 1.748, 0.345, 0.331